# Computed electron affinities of radicals (isolated molecules, 298.15 K, ±2 kJ/mol)

{"radical": "COC(=O)CNC(=O)[C](N)O", "anion": "COC(=O)CNC(=O)[C-](N)O", "electron_affinity_kj_per_mol": 91.3}
{"radical": "CO[C](N)C(=O)NCC(=O)OC", "anion": "COC(=O)CNC(=O)[C-](N)OC", "electron_affinity_kj_per_mol": 93.8}
{"radical": "COC(=O)CNC(=O)[C](N)N(C)C", "anion": "COC(=O)CNC(=O)[C-](N)N(C)C", "electron_affinity_kj_per_mol": 96.7}
{"radical": "COC(=O)CNC(=O)[C](N)NC(C)=O", "anion": "COC(=O)CNC(=O)[C-](N)NC(C)=O", "electron_affinity_kj_per_mol": 121.6}
{"radical": "COC(=O)CNC(=O)[C](N)SC", "anion": "COC(=O)CNC(=O)[C-](N)SC", "electron_affinity_kj_per_mol": 123.4}
{"radical": "COC(=O)CNC(=O)[C](N)S", "anion": "COC(=O)CNC(=O)[C-](N)S", "electron_affinity_kj_per_mol": 135.5}
{"radical": "COC(=O)CNC(=O)[C](N)c1ccccc1", "anion": "COC(=O)CNC(=O)[C-](N)c1ccccc1", "electron_affinity_kj_per_mol": 150.9}
{"radical": "COC(=O)CNC(=O)C([NH])N(C)C", "anion": "COC(=O)CNC(=O)C([NH-])N(C)C", "electron_affinity_kj_per_mol": 156.1}
{"radical": "COC(=O)[CH]NC(=O)C(N)c1ccccc1", "anion": "COC(=O)[CH-]NC(=O)C(N)c1ccccc1", "electron_affinity_kj_per_mol": 160.4}
{"radical": "COC(=O)[CH]NC(=O)C(N)N(C)C", "anion": "COC(=O)[CH-]NC(=O)C(N)N(C)C", "electron_affinity_kj_per_mol": 160.7}
{"radical": "COC(=O)CNC(=O)C([NH])OC", "anion": "COC(=O)CNC(=O)C([NH-])OC", "electron_affinity_kj_per_mol": 168.7}
{"radical": "COC(=O)[CH]NC(=O)C(N)OC", "anion": "COC(=O)[CH-]NC(=O)C(N)OC", "electron_affinity_kj_per_mol": 170.3}
{"radical": "COC(=O)[CH]NC(=O)C(N)S", "anion": "COC(=O)[CH-]NC(=O)C(N)S", "electron_affinity_kj_per_mol": 174.0}
{"radical": "COC(=O)[CH]NC(=O)C(N)SC", "anion": "COC(=O)[CH-]NC(=O)C(N)SC", "electron_affinity_kj_per_mol": 175.3}
{"radical": "COC(=O)CNC(=O)C([NH])c1ccccc1", "anion": "COC(=O)CNC(=O)C([NH-])c1ccccc1", "electron_affinity_kj_per_mol": 177.7}
{"radical": "COC(=O)[CH]NC(=O)C(N)O", "anion": "COC(=O)[CH-]NC(=O)C(N)O", "electron_affinity_kj_per_mol": 177.9}
{"radical": "COC(=O)CNC(=O)C([NH])O", "anion": "COC(=O)CNC(=O)C([NH-])O", "electron_affinity_kj_per_mol": 179.7}
{"radical": "COC(=O)[CH]NC(=O)C(N)NC(C)=O", "anion": "COC(=O)[CH-]NC(=O)C(N)NC(C)=O", "electron_affinity_kj_per_mol": 180.9}
{"radical": "COC(=O)CNC(=O)C([NH])NC(C)=O", "anion": "COC(=O)CNC(=O)C([NH-])NC(C)=O", "electron_affinity_kj_per_mol": 186.9}
{"radical": "[CH2]C(=O)NC(N)C(=O)NCC(=O)OC", "anion": "[CH2-]C(=O)NC(N)C(=O)NCC(=O)OC", "electron_affinity_kj_per_mol": 202.9}
{"radical": "COC(=O)CNC(=O)C(N)[O]", "anion": "COC(=O)CNC(=O)C(N)[O-]", "electron_affinity_kj_per_mol": 266.7}
{"radical": "COC(=O)CNC(=O)C(N)[S]", "anion": "COC(=O)CNC(=O)C(N)[S-]", "electron_affinity_kj_per_mol": 267.8}
{"radical": "COC(=O)C[N]C(=O)C(N)OC", "anion": "COC(=O)C[N-]C(=O)C(N)OC", "electron_affinity_kj_per_mol": 309.3}
{"radical": "COC(=O)C[N]C(=O)C(N)N(C)C", "anion": "COC(=O)C[N-]C(=O)C(N)N(C)C", "electron_affinity_kj_per_mol": 309.4}
{"radical": "COC(=O)C[N]C(=O)C(N)c1ccccc1", "anion": "COC(=O)C[N-]C(=O)C(N)c1ccccc1", "electron_affinity_kj_per_mol": 310.2}
{"radical": "COC(=O)C[N]C(=O)C(N)S", "anion": "COC(=O)C[N-]C(=O)C(N)S", "electron_affinity_kj_per_mol": 317.7}
{"radical": "COC(=O)C[N]C(=O)C(N)NC(C)=O", "anion": "COC(=O)C[N-]C(=O)C(N)NC(C)=O", "electron_affinity_kj_per_mol": 317.9}
{"radical": "COC(=O)C[N]C(=O)C(N)O", "anion": "COC(=O)C[N-]C(=O)C(N)O", "electron_affinity_kj_per_mol": 318.4}
{"radical": "COC(=O)CNC(=O)C(N)[N]C(C)=O", "anion": "COC(=O)CNC(=O)C(N)[N-]C(C)=O", "electron_affinity_kj_per_mol": 321.2}
{"radical": "COC(=O)C[N]C(=O)C(N)SC", "anion": "COC(=O)C[N-]C(=O)C(N)SC", "electron_affinity_kj_per_mol": 321.9}